Enthalpies of isomers (computed, gas phase, 298.15 K)

C11H15PS (±2 kJ/mol)

isomer,relative enthalpy (kJ/mol)
CP(C)/C=C/[C@H]1C[C@H]1c1cccs1,115
CP(C)[C@H]1C[C@@H]1/C=C/c1cccs1,99
CP(C)CC(=S)Cc1ccccc1,0

C8H11F6NO2 (±1.1 kJ/mol)

isomer,relative enthalpy (kJ/mol)
FC(F)(F)O[C@@H]1CCCNC[C@@H]1OC(F)(F)F,5
FC(F)(F)O[C@H]1CCCNC[C@@H]1OC(F)(F)F,0